Deprotonation enthalpies, computed (gas phase, 298.15 K, machine-learned potential, ±1.8 kJ/mol)

OOCC=CC1CCC1

ion formed,atom,deprotonation enthalpy (kJ/mol)
[O-]OCC=CC1CCC1,O,1545.5

OOCC=CC1CO1

ion formed,atom,deprotonation enthalpy (kJ/mol)
[O-]OCC=CC1CO1,O,1531.7

OOCC=CCF

ion formed,atom,deprotonation enthalpy (kJ/mol)
[O-]OCC=CCF,O,1521.1

OOCC=CCl

ion formed,atom,deprotonation enthalpy (kJ/mol)
[O-]OCC=CCl,O,1514.6

OOCC=CF

ion formed,atom,deprotonation enthalpy (kJ/mol)
[O-]OCC=CF,O,1524.8

C#CC=CCS

ion formed,atom,deprotonation enthalpy (kJ/mol)
C#CC=CC[S-],S,1456.3
[C-]#CC=CCS,C,1537.6